# Calculated enthalpies of isomers (gas phase, 298.15 K, ±1.6 kJ/mol)

## C8H5N3

isomer: ΔH relative to the lowest isomer listed (kJ/mol)
CC#Cc1ccnc(C#N)n1: 47
C#Cc1ncc2cc[nH]c2n1: 0
C#Cc1ccnc(CC#N)n1: 46

## C12H14F3NO2

CO/C(CC(F)(F)F)=N\Cc1ccc(OC)cc1: 22
CO/C(CC(F)(F)F)=N/Cc1ccc(OC)cc1: 0